# Isomers (computed, isolated molecules, 298.15 K)

## C4H7BrO2 (±0.7 kJ/mol)

isomer,ΔH relative to the lowest isomer listed (kJ/mol)
O[C@@H]1C[C@@H](Br)CO1,0.0
O[C@@H]1C[C@H](Br)CO1,1.1

## C11H21N3O2Si (±3 kJ/mol)

isomer,ΔH relative to the lowest isomer listed (kJ/mol)
C[Si](C)(C)COC(=O)[C@@H]1CCNCN(C#N)C1,0.0
CC(=O)N[C@@H]1C[C@@H]2N[C@]2([Si](C)(C)C)[C@H]1/C=N/O,102.4

## C11H15O2P (±1 kJ/mol)

isomer,ΔH relative to the lowest isomer listed (kJ/mol)
C=C(CO/C=C/P(C)C)c1ccco1,0.0
C=C(CO/C=C\P(C)C)c1ccco1,7.3

## C14H22N2O4S2 (±1.3 kJ/mol)

isomer,ΔH relative to the lowest isomer listed (kJ/mol)
CS(=O)(=O)[C@@H]1CC[C@H](OCS)C[C@@H](C(=O)Nc2cc[nH]c2)C1,0.0
CS(=O)(=O)[C@@H]1CC[C@@H](OCS)C[C@@H](C(=O)Nc2cc[nH]c2)C1,9.8
CS(=O)(=O)[C@@H]1CC[C@@H](OCS)C[C@H](C(=O)Nc2cc[nH]c2)C1,12.2
CS(=O)(=O)[C@@H]1CC[C@H](OCS)C[C@H](C(=O)Nc2cc[nH]c2)C1,18.7